A distorted molecule, computed positions (Å) and forces (kcal/mol/Å, ±0.2). Atoms in the order of the SMILES, hydrogens last

**C#C[C@H]1C=CCC[C@@H]1OC(C)=O**

Energy above the relaxed shape: 113.9 kcal/mol

| atom | x (Å) | y (Å) | z (Å) | Fx (kcal/mol/Å) | Fy (kcal/mol/Å) | Fz (kcal/mol/Å) |
| --- | --- | --- | --- | --- | --- | --- |
| C1 | -1.112 | -2.526 | 2.021 | 22.1 | -166.8 | 145.5 |
| C2 | -1.082 | -1.647 | 1.291 | -31.7 | 137.7 | -176.5 |
| C3 | -1.347 | -0.694 | 0.123 | 46.9 | 50.1 | 94.0 |
| C4 | -2.476 | 0.335 | 0.710 | 119.0 | 37.1 | -91.4 |
| C5 | -2.283 | 1.688 | 0.494 | -105.1 | -107.2 | 51.4 |
| C6 | -1.156 | 2.305 | -0.001 | 87.0 | 57.4 | -98.0 |
| C7 | -0.236 | 1.415 | -0.837 | 136.6 | -1.8 | 166.9 |
| C8 | 0.085 | 0.145 | 0.082 | -109.1 | -34.7 | -138.0 |
| O9 | 1.005 | -0.802 | -0.550 | -120.6 | 12.2 | -13.7 |
| C10 | 2.199 | -0.491 | -0.414 | 148.2 | -62.6 | 25.9 |
| C11 | 3.153 | -1.472 | -1.080 | -85.2 | -107.4 | 161.4 |
| O12 | 2.700 | 0.283 | 0.336 | -4.4 | 63.9 | 29.2 |
| H13 | -0.874 | -3.362 | 2.698 | -13.3 | 26.3 | -17.1 |
| H14 | -1.512 | -1.127 | -0.869 | -6.1 | -3.9 | 12.5 |
| H15 | -3.351 | -0.128 | 0.905 | -63.2 | -22.3 | 26.2 |
| H16 | -3.158 | 2.226 | 0.796 | -2.5 | 20.1 | 3.4 |
| H17 | -0.593 | 2.822 | 0.739 | 14.6 | 5.6 | 19.4 |
| H18 | -1.319 | 3.106 | -0.755 | -20.5 | -0.6 | 16.8 |
| H19 | 0.837 | 1.758 | -1.130 | -38.6 | 16.1 | 26.9 |
| H20 | -0.448 | 1.064 | -1.695 | -73.2 | -54.3 | -137.9 |
| H21 | 0.353 | 0.333 | 1.014 | 33.8 | 24.7 | 91.0 |
| H22 | 2.965 | -2.682 | -0.739 | -11.2 | 74.7 | -24.9 |
| H23 | 2.966 | -1.374 | -1.986 | -20.3 | 3.9 | -197.7 |
| H24 | 4.096 | -1.483 | -0.788 | 96.9 | 31.9 | 24.7 |

Bond to hydrogen, length, relaxed length, force on H away from its neighbour:
C1–H13 1.102 1.062 -33.3
C3–H14 1.095 1.095 -8.9
C4–H15 1.009 1.082 70.1
C5–H16 1.071 1.082 13.1
C6–H17 1.064 1.094 23.9
C6–H18 1.112 1.091 -8.8
C7–H19 1.164 1.088 -37.6
C7–H20 0.951 1.093 160.8
C8–H21 0.988 1.090 99.7
C11–H22 1.271 1.087 -76.1
C11–H23 0.930 1.089 197.0
C11–H24 0.987 1.084 99.5